**Deprotonation enthalpies, computed (isolated molecules, 298.15 K, ±0.5 kcal/mol)**

CN(C)COCC#N

| ion formed | atom | deprotonation enthalpy (kcal/mol) |
| --- | --- | --- |
| CN(C)CO[CH-]C#N | C | 372.4 |

CN(C)COCC(=O)O

| ion formed | atom | deprotonation enthalpy (kcal/mol) |
| --- | --- | --- |
| CN(C)COCC(=O)[O-] | O | 340.5 |
| CN(C)CO[CH-]C(=O)O | C | 367.6 |

CN(C)COCC(N)=O

| ion formed | atom | deprotonation enthalpy (kcal/mol) |
| --- | --- | --- |
| CN(C)COCC([NH-])=O | N | 359.9 |
| CN(C)CO[CH-]C(N)=O | C | 374.3 |